Isomers (calculated, isolated molecules, 298.15 K)

**C12H18N2 (±1 kJ/mol)**

isomer	enthalpy above the lowest of these (kJ/mol)
Cc1c[nH]cc1/N=C/C1CCCCC1	0.0
Cc1c[nH]cc1/N=C\C1CCCCC1	11.0

**C11H13N (±0.9 kJ/mol)**

isomer	enthalpy above the lowest of these (kJ/mol)
N#CC[C@@H]1C=C[C@@H](C2CC2)C=C1	1.5
N#CC[C@@H]1C=C[C@H](C2CC2)C=C1	0.0

**C6H9BrF2 (±1.7 kJ/mol)**

isomer	enthalpy above the lowest of these (kJ/mol)
C=CCC[C@H](Br)C(F)F	77.0
FC(F)[C@H]1CC[C@H](Br)C1	0.0

**C14H17F3 (±1.1 kJ/mol)**

isomer	enthalpy above the lowest of these (kJ/mol)
CC(C)(C)[C@H]1C[C@H]1c1ccc(C(F)(F)F)cc1	13.4
CC(C)(C)[C@H]1C[C@@H]1c1ccc(C(F)(F)F)cc1	0.0

**C14H17BF3NO3 (±1.3 kJ/mol)**

isomer	enthalpy above the lowest of these (kJ/mol)
CC(C)(C)c1ccc(F)cc1/C=C(/B(O)OC(F)F)C(N)=O	8.6
CC(C)(C)c1ccc(F)cc1/C=C(\B(O)OC(F)F)C(N)=O	0.0

**C6H8O3 (±0.8 kJ/mol)**

isomer	enthalpy above the lowest of these (kJ/mol)
CC(=O)CC(=O)/C=C/O	29.6
CC(=O)CC(=O)/C=C\O	0.0

**C5H5F5N3PS (±1 kJ/mol)**

isomer	enthalpy above the lowest of these (kJ/mol)
C[P@](c1nnns1)[C@@H](C(F)F)C(F)(F)F	0.0
C[P@](c1nnns1)[C@H](C(F)F)C(F)(F)F	1.3

**C9H17N (±0.8 kJ/mol)**

isomer	enthalpy above the lowest of these (kJ/mol)
C1CC[C@H]2CCC[C@@H]2NC1	9.4
C1CC[C@H]2CCC[C@H]2NC1	0.0